**Conformers (computed, isolated molecules, atoms numbered as in the SMILES, hydrogens last, ±0.1 kcal/mol)**

CP(C)[C@]12C[C@H]([Si](C)(C)C)[C@@](C)(CCc3cc(O)ccn3)[C@H]1CN2

conformer: shape | energy above the lowest (kcal/mol)
1: C1-P2-C4-C5 -177°; C5-C6-Si7-C8 71°; C6-C11-C13-C14 -173°; C11-C13-C14-C15 -62°; C13-C14-C15-C16 -71° | 0.00
2: C1-P2-C4-C5 -74°; C5-C6-Si7-C8 -170°; C6-C11-C13-C14 168°; C11-C13-C14-C15 -177°; C13-C14-C15-C16 -104° | 0.20
3: C1-P2-C4-C5 -45°; C5-C6-Si7-C8 -48°; C6-C11-C13-C14 -174°; C11-C13-C14-C15 -64°; C13-C14-C15-C16 -72° | 0.82
4: C1-P2-C4-C5 55°; C5-C6-Si7-C8 69°; C6-C11-C13-C14 169°; C11-C13-C14-C15 -179°; C13-C14-C15-C16 96° | 0.96
5: C1-P2-C4-C5 -175°; C5-C6-Si7-C8 71°; C6-C11-C13-C14 169°; C11-C13-C14-C15 77°; C13-C14-C15-C16 -133° | 1.10

CP(C)[C@]12C[C@@H]([Si](C)(C)C)[C@](C)(CCc3cc(O)ccn3)[C@H]1CN2

1: C1-P2-C4-C5 -55°; C5-C6-Si7-C8 173°; C6-C11-C13-C14 176°; C11-C13-C14-C15 65°; C13-C14-C15-C16 -117° | 0.00
2: C1-P2-C4-C5 -56°; C5-C6-Si7-C8 172°; C6-C11-C13-C14 -174°; C11-C13-C14-C15 177°; C13-C14-C15-C16 -103° | 0.80
3: C1-P2-C4-C5 64°; C5-C6-Si7-C8 50°; C6-C11-C13-C14 -176°; C11-C13-C14-C15 178°; C13-C14-C15-C16 -107° | 0.87
4: C1-P2-C4-C5 64°; C5-C6-Si7-C8 -72°; C6-C11-C13-C14 -46°; C11-C13-C14-C15 -172°; C13-C14-C15-C16 -98° | 0.96
5: C1-P2-C4-C5 -78°; C5-C6-Si7-C8 -68°; C6-C11-C13-C14 -177°; C11-C13-C14-C15 -81°; C13-C14-C15-C16 139° | 0.97

CP(C)[C@]12CC[C@H](OCn3cnnn3)C[C@H]1[C@@H](C(=O)O)C[C@@]2(F)Br

1: C1-P2-C4-C5 -37°; C6-C7-O8-C9 -179°; C7-O8-C9-N10 -63°; O8-C9-N10-C11 -71°; C16-C17-C18-O19 112°; P2 on C4 equatorial; C22 on C4 axial; O8 on C7 axial; C17 on C16 equatorial | 0.00
2: C1-P2-C4-C5 -61°; C6-C7-O8-C9 144°; C7-O8-C9-N10 70°; O8-C9-N10-C11 66°; C16-C17-C18-O19 105° | 1.63
3: C1-P2-C4-C5 175°; C6-C7-O8-C9 166°; C7-O8-C9-N10 -70°; O8-C9-N10-C11 -72°; C16-C17-C18-O19 -67° | 2.96
4: C1-P2-C4-C5 175°; C6-C7-O8-C9 92°; C7-O8-C9-N10 -64°; O8-C9-N10-C11 97°; C16-C17-C18-O19 102° | 3.95
5: C1-P2-C4-C5 174°; C6-C7-O8-C9 65°; C7-O8-C9-N10 63°; O8-C9-N10-C11 -101°; C16-C17-C18-O19 -78° | 4.45

CP(C)[C@]12CC[C@@H](OCn3cnnn3)C[C@H]1[C@H](C(=O)O)C[C@]2(F)Br

1: C1-P2-C4-C5 -92°; C6-C7-O8-C9 -144°; C7-O8-C9-N10 -80°; O8-C9-N10-C11 -78°; C16-C17-C18-O19 -147°; P2 on C4 axial; C22 on C4 equatorial; O8 on C7 axial; C17 on C16 axial | 0.00
2: C1-P2-C4-C5 176°; C6-C7-O8-C9 -143°; C7-O8-C9-N10 -68°; O8-C9-N10-C11 -72°; C16-C17-C18-O19 117° | 0.08
3: C1-P2-C4-C5 -90°; C6-C7-O8-C9 -135°; C7-O8-C9-N10 -65°; O8-C9-N10-C11 -73°; C16-C17-C18-O19 115°; P2 on C4 axial; C22 on C4 equatorial; O8 on C7 axial; C17 on C16 axial | 0.13
4: C1-P2-C4-C5 -90°; C6-C7-O8-C9 -98°; C7-O8-C9-N10 70°; O8-C9-N10-C11 70°; C16-C17-C18-O19 15°; P2 on C4 axial; C22 on C4 equatorial; O8 on C7 axial; C17 on C16 axial | 0.64
5: C1-P2-C4-C5 -91°; C6-C7-O8-C9 -74°; C7-O8-C9-N10 86°; O8-C9-N10-C11 -120°; C16-C17-C18-O19 -137°; P2 on C4 axial; C22 on C4 equatorial; O8 on C7 axial; C17 on C16 axial | 2.26

CP(C)[C@]12CC[C@@H](OCn3cnnn3)C[C@H]1[C@H](C(=O)O)C[C@@]2(F)Br

1: C1-P2-C4-C5 -91°; C6-C7-O8-C9 -158°; C7-O8-C9-N10 -117°; O8-C9-N10-C11 98°; C16-C17-C18-O19 10°; P2 on C4 axial; C22 on C4 equatorial; O8 on C7 axial; C17 on C16 axial | 0.00
2: C1-P2-C4-C5 -39°; C6-C7-O8-C9 -158°; C7-O8-C9-N10 74°; O8-C9-N10-C11 73°; C16-C17-C18-O19 9° | 0.91
3: C1-P2-C4-C5 -43°; C6-C7-O8-C9 -176°; C7-O8-C9-N10 56°; O8-C9-N10-C11 -98°; C16-C17-C18-O19 21° | 2.23
4: C1-P2-C4-C5 -172°; C6-C7-O8-C9 -150°; C7-O8-C9-N10 -73°; O8-C9-N10-C11 -64°; C16-C17-C18-O19 -26° | 3.75
5: C1-P2-C4-C5 177°; C6-C7-O8-C9 -65°; C7-O8-C9-N10 -69°; O8-C9-N10-C11 -72°; C16-C17-C18-O19 -149° | 4.22

CP(C)[C@]12CC[C@](S)(S(=O)(=O)c3cnncn3)N[C@H]1SCOC2

1: C1-P2-C4-C5 -89°; C6-C7-S8-H34 -72°; C6-C7-S9-O10 56°; C7-S9-C12-C13 -90°; P2 on C4 axial; C23 on C4 equatorial; S8 on C7 axial; S9 on C7 equatorial; S20 on C19 axial; P2 on C4 equatorial; C5 on C4 axial; N18 on C19 equatorial | 0.00
2: C1-P2-C4-C5 62°; C6-C7-S8-H34 -63°; C6-C7-S9-O10 -71°; C7-S9-C12-C13 -127°; hydrogen bond N18-H···N17 2.23 Å | 1.65
3: C1-P2-C4-C5 -92°; C6-C7-S8-H34 -65°; C6-C7-S9-O10 -74°; C7-S9-C12-C13 -129°; P2 on C4 axial; C23 on C4 equatorial; S8 on C7 axial; S9 on C7 equatorial; S20 on C19 axial; P2 on C4 equatorial; C5 on C4 axial; N18 on C19 equatorial; hydrogen bond N18-H···N17 2.22 Å | 3.60
4: C1-P2-C4-C5 62°; C6-C7-S8-H34 -74°; C6-C7-S9-O10 -67°; C7-S9-C12-C13 89° | 4.28
5: C1-P2-C4-C5 -60°; C6-C7-S8-H34 -65°; C6-C7-S9-O10 61°; C7-S9-C12-C13 112° | 4.43